Calculated bond dissociation enthalpies (isolated molecules, 298.15 K, some bonds left out, machine-learned potential, ±3 kJ/mol)

CC[Si](C)(CC(=O)C1CCCCC1)c1ccccc1Cl

bond,radicals formed,bond dissociation enthalpy (kJ/mol)
C-C,[CH3] + [CH2][Si](C)(CC(=O)C1CCCCC1)c1ccccc1Cl,363.0
C-Si,[CH2]C + C[Si](CC(=O)C1CCCCC1)c1ccccc1Cl,367.6
C-Si,CC[Si](CC(=O)C1CCCCC1)c1ccccc1Cl + [CH3],390.8
C-Si,CC[Si](C)c1ccccc1Cl + [CH2]C(=O)C1CCCCC1,367.6
C-C,[CH2][Si](C)(CC)c1ccccc1Cl + O=[C]C1CCCCC1,356.6
C-C,CC[Si](C)(C[C]=O)c1ccccc1Cl + [CH]1CCCCC1,349.8
C-Si,CC[Si](C)CC(=O)C1CCCCC1 + Clc1[c]cccc1,444.3
C-Cl,CC[Si](C)(CC(=O)C1CCCCC1)c1[c]cccc1 + [Cl],396.7
C-H,[CH2]C[Si](C)(CC(=O)C1CCCCC1)c1ccccc1Cl + [H],412.9
C-H,C[CH][Si](C)(CC(=O)C1CCCCC1)c1ccccc1Cl + [H],404.9
C-H,[CH2][Si](CC)(CC(=O)C1CCCCC1)c1ccccc1Cl + [H],423.9
C-H,CC[Si](C)([CH]C(=O)C1CCCCC1)c1ccccc1Cl + [H],396.9
C-H,CC[Si](C)(CC(=O)[C]1CCCCC1)c1ccccc1Cl + [H],365.6
C-H,CC[Si](C)(CC(=O)C1[CH]CCCC1)c1ccccc1Cl + [H],416.6
C-H,CC[Si](C)(CC(=O)C1C[CH]CCC1)c1ccccc1Cl + [H],414.5
C-H,CC[Si](C)(CC(=O)C1CC[CH]CC1)c1ccccc1Cl + [H],414.8
C-H,CC[Si](C)(CC(=O)C1CCCCC1)c1[c]cccc1Cl + [H],464.8
C-H,CC[Si](C)(CC(=O)C1CCCCC1)c1c[c]ccc1Cl + [H],472.8
C-H,CC[Si](C)(CC(=O)C1CCCCC1)c1cc[c]cc1Cl + [H],471.6
C-H,CC[Si](C)(CC(=O)C1CCCCC1)c1ccc[c]c1Cl + [H],476.2

CC[Si](C)(COC(F)(F)F)c1cc(NC)c(Cl)cc1S

bond,radicals formed,bond dissociation enthalpy (kJ/mol)
C-C,[CH3] + [CH2][Si](C)(COC(F)(F)F)c1cc(NC)c(Cl)cc1S,360.7
C-Si,[CH2]C + CNc1cc([Si](C)COC(F)(F)F)c(S)cc1Cl,369.8
C-Si,CC[Si](COC(F)(F)F)c1cc(NC)c(Cl)cc1S + [CH3],381.5
C-Si,CC[Si](C)c1cc(NC)c(Cl)cc1S + [CH2]OC(F)(F)F,366.8
C-O,[CH2][Si](C)(CC)c1cc(NC)c(Cl)cc1S + [O]C(F)(F)F,393.6
C-O,CC[Si](C)(C[O])c1cc(NC)c(Cl)cc1S + F[C](F)F,401.9
C-F,CC[Si](C)(CO[C](F)F)c1cc(NC)c(Cl)cc1S + [F],539.3
C-Si,CC[Si](C)COC(F)(F)F + CNc1c[c]c(S)cc1Cl,441.9
C-N,CC[Si](C)(COC(F)(F)F)c1c[c]c(Cl)cc1S + C[NH],441.0
C-N,CC[Si](C)(COC(F)(F)F)c1cc([NH])c(Cl)cc1S + [CH3],304.3
C-Cl,CC[Si](C)(COC(F)(F)F)c1cc(NC)[c]cc1S + [Cl],412.1
C-S,CC[Si](C)(COC(F)(F)F)c1[c]cc(Cl)c(NC)c1 + [SH],365.6
C-H,[CH2]C[Si](C)(COC(F)(F)F)c1cc(NC)c(Cl)cc1S + [H],411.1
C-H,C[CH][Si](C)(COC(F)(F)F)c1cc(NC)c(Cl)cc1S + [H],403.5
C-H,CC[Si](C)([CH]OC(F)(F)F)c1cc(NC)c(Cl)cc1S + [H],396.8
C-H,CC[Si](C)(COC(F)(F)F)c1[c]c(NC)c(Cl)cc1S + [H],462.6
N-H,CC[Si](C)(COC(F)(F)F)c1cc([N]C)c(Cl)cc1S + [H],380.9
C-H,[CH2]Nc1cc([Si](C)(CC)COC(F)(F)F)c(S)cc1Cl + [H],383.9
C-H,CC[Si](C)(COC(F)(F)F)c1cc(NC)c(Cl)[c]c1S + [H],477.0
S-H,CC[Si](C)(COC(F)(F)F)c1cc(NC)c(Cl)cc1[S] + [H],311.9